Calculated conformers (gas phase, atoms numbered as in the SMILES, hydrogens last, ±0.4 kJ/mol)

C=C[C@H](C[C@H](C=C)C1CCC1)OC

conformer  shape                                                                                      energy above the lowest (kJ/mol)
1          C1-C2-C3-C4 -119°; C2-C3-C4-C5 177°; C3-C4-C5-C6 -66°; C4-C5-C6-C7 116°; C4-C5-C8-C9 -57°  0.00
2          C1-C2-C3-C4 107°; C2-C3-C4-C5 177°; C3-C4-C5-C6 80°; C4-C5-C6-C7 123°; C4-C5-C8-C9 -165°   3.41
3          C1-C2-C3-C4 107°; C2-C3-C4-C5 174°; C3-C4-C5-C6 -67°; C4-C5-C6-C7 -21°; C4-C5-C8-C9 173°   4.28
4          C1-C2-C3-C4 103°; C2-C3-C4-C5 56°; C3-C4-C5-C6 -180°; C4-C5-C6-C7 120°; C4-C5-C8-C9 168°   6.39
5          C1-C2-C3-C4 -5°; C2-C3-C4-C5 180°; C3-C4-C5-C6 -71°; C4-C5-C6-C7 -14°; C4-C5-C8-C9 -66°    7.94

C=C[C@@H](C[C@H](C=C)C1CCC1)c1ccc(Cl)cc1

conformer  shape                                                                                       energy above the lowest (kJ/mol)
1          C1-C2-C3-C4 117°; C2-C3-C4-C5 -65°; C3-C4-C5-C6 -67°; C4-C5-C6-C7 121°; C4-C5-C8-C9 -172°   0.00
2          C1-C2-C3-C4 116°; C2-C3-C4-C5 -180°; C3-C4-C5-C6 -169°; C4-C5-C6-C7 119°; C4-C5-C8-C9 179°  0.23
3          C1-C2-C3-C4 117°; C2-C3-C4-C5 -64°; C3-C4-C5-C6 -61°; C4-C5-C6-C7 127°; C4-C5-C8-C9 177°    1.08
4          C1-C2-C3-C4 114°; C2-C3-C4-C5 178°; C3-C4-C5-C6 -178°; C4-C5-C6-C7 119°; C4-C5-C8-C9 169°   1.87
5          C1-C2-C3-C4 116°; C2-C3-C4-C5 -166°; C3-C4-C5-C6 -68°; C4-C5-C6-C7 130°; C4-C5-C8-C9 -65°   2.82